Geometry and vibrations (calculated, gas phase, Å, at the energy minimum):

C=C/C=C(\COC)C(=O)S(C)(=O)=O, C8H12O4S:

Vibrational wavenumbers, cm⁻¹: 25, 41, 52, 85, 106, 126, 167, 175, 201, 209, 224, 251, 266, 304, 334, 359, 399, 411, 449, 501, 540, 576, 664, 717, 737, 805, 904, 935, 949, 966, 972, 974, 996, 1021, 1054, 1142, 1166, 1185, 1194, 1225, 1275, 1329, 1332, 1351, 1362, 1378, 1416, 1451, 1458, 1463, 1479, 1500, 1507, 1517, 1629, 1675, 1723, 3004, 3045, 3065, 3070, 3109, 3147, 3151, 3175, 3181, 3196, 3200, 3250
Zero-point energy: 513.5 kJ/mol
Entropy at 298.15 K (vibrations below 60 cm^-1 counted as 60): 511.1 J/(mol K)
Rotational constants (GHz): 0.953, 0.521, 0.389

25
C8H12O4S
C 0.023 -2.021 -0.097
O 1.368 -2.303 -0.425
C -0.302 -0.544 -0.159
C 2.268 -1.810 0.548
H -0.582 -2.560 -0.824
C 0.094 0.363 -3.704
H 2.029 -2.210 1.537
O 0.149 2.640 0.723
H 3.261 -2.136 0.254
H -2.219 1.607 3.106
S -1.035 1.916 1.090
O -2.245 2.098 0.340
H -0.163 1.413 -3.656
C 0.086 -0.398 -2.601
C -0.621 0.113 1.108
H 2.249 -0.718 0.594
C -0.265 0.160 -1.313
H -0.214 -2.398 0.901
H 0.366 -1.441 -2.652
O -0.628 -0.420 2.193
H -0.499 1.218 -1.308
H 0.361 -0.045 -4.668
C -1.374 2.212 2.794
H -0.491 1.991 3.383
H -1.617 3.272 2.836

NC[C@H]1CCC=C1c1ccc(F)cc1, C12H14FN:

Vibrational wavenumbers, cm⁻¹: 34, 52, 101, 126, 137, 188, 229, 251, 272, 308, 354, 388, 422, 458, 478, 520, 595, 626, 645, 725, 731, 777, 821, 826, 833, 842, 858, 885, 904, 935, 959, 971, 977, 1005, 1016, 1033, 1052, 1100, 1114, 1131, 1163, 1179, 1191, 1235, 1266, 1269, 1275, 1303, 1316, 1325, 1333, 1340, 1368, 1373, 1422, 1442, 1480, 1500, 1514, 1550, 1632, 1652, 1656, 1678, 2982, 3036, 3040, 3060, 3068, 3079, 3116, 3181, 3191, 3196, 3214, 3216, 3501, 3588
Zero-point energy: 619.7 kJ/mol
Entropy at 298.15 K (vibrations below 60 cm^-1 counted as 60): 461.4 J/(mol K)
Rotational constants (GHz): 1.604, 0.363, 0.343

28
C12H14FN
N 2.362 0.171 -1.273
H 1.784 -1.322 0.157
C 0.765 2.817 -0.224
C -1.975 -0.658 -0.942
C 1.193 0.633 0.837
C -2.832 -1.748 -0.989
H -2.011 0.075 -1.736
H 3.037 -0.414 -1.746
C -1.857 -2.584 1.060
C -1.054 -0.498 0.101
H 3.123 -0.267 0.607
C -2.757 -2.693 0.019
C 2.159 -0.293 0.097
F -3.577 -3.756 -0.025
H -1.264 2.119 -0.984
H 2.698 2.206 0.618
C -0.162 0.671 0.156
H 1.309 2.962 -1.160
H 1.496 0.095 -1.791
C -1.006 -1.484 1.091
H 1.110 0.262 1.862
H -3.541 -1.877 -1.794
C 1.635 2.110 0.831
H 0.425 3.799 0.109
H 1.445 2.547 1.811
H -0.303 -1.392 1.906
H -1.827 -3.344 1.827
C -0.375 1.861 -0.423

C[S@](=O)CC(=O)B(O)O, C3H7BO4S:

Vibrational wavenumbers, cm⁻¹: 37, 79, 104, 186, 202, 228, 275, 308, 327, 354, 416, 480, 574, 623, 637, 691, 725, 768, 866, 877, 953, 990, 1040, 1065, 1112, 1164, 1219, 1235, 1343, 1378, 1433, 1449, 1476, 1524, 1697, 3049, 3053, 3124, 3156, 3165, 3464, 3828
Zero-point energy: 303.1 kJ/mol
Entropy at 298.15 K (vibrations below 60 cm^-1 counted as 60): 412.5 J/(mol K)
Rotational constants (GHz): 2.149, 1.034, 0.829

16
C3H7BO4S
H -1.307 1.237 -2.501
O 0.649 0.810 2.864
H 0.451 0.993 -2.300
O -2.017 -0.878 -0.557
H 1.463 -1.283 -1.198
H -0.562 1.466 -0.899
C 0.970 -0.140 0.551
C -0.525 0.899 -1.827
H 1.557 1.020 2.627
C 0.630 -1.180 -0.503
S -0.852 -0.832 -1.488
H 0.406 -2.145 -0.044
B 0.032 0.175 1.841
O -1.265 -0.139 1.917
H -1.650 -0.480 1.085
O 2.018 0.477 0.431

C[C@H](Cl)CCCl, C4H8Cl2:

Vibrational wavenumbers, cm⁻¹: 53, 124, 213, 248, 304, 346, 396, 500, 636, 694, 833, 908, 979, 1014, 1081, 1117, 1153, 1182, 1249, 1308, 1329, 1352, 1412, 1419, 1467, 1492, 1495, 1505, 3035, 3042, 3082, 3102, 3107, 3124, 3142, 3164
Zero-point energy: 302.7 kJ/mol
Entropy at 298.15 K (vibrations below 60 cm^-1 counted as 60): 360.5 J/(mol K)
Rotational constants (GHz): 3.573, 1.210, 1.065

14
C4H8Cl2
C 1.332 -1.146 -0.860
C -1.214 1.190 0.917
H 0.534 1.440 -0.269
H -1.956 1.302 0.133
H -1.078 2.137 1.428
H 1.937 -1.368 0.019
Cl -1.905 0.060 2.121
Cl -1.038 -0.334 -1.879
C 0.097 0.669 0.371
C -0.016 -0.619 -0.422
H 1.221 -2.055 -1.446
H 0.787 0.496 1.199
H -0.556 -1.366 0.154
H 1.854 -0.406 -1.465

Cc1ccc2ccc(CN)nc2c1, C11H12N2:

Vibrational wavenumbers, cm⁻¹: 26, 80, 104, 118, 150, 199, 262, 271, 295, 376, 413, 446, 453, 480, 534, 571, 635, 656, 690, 782, 788, 796, 798, 849, 904, 916, 937, 966, 976, 988, 992, 1035, 1066, 1128, 1141, 1163, 1182, 1197, 1221, 1229, 1278, 1318, 1369, 1390, 1407, 1410, 1419, 1460, 1479, 1487, 1493, 1508, 1552, 1611, 1652, 1676, 1681, 3029, 3040, 3078, 3103, 3132, 3169, 3174, 3186, 3190, 3192, 3498, 3571
Zero-point energy: 546.5 kJ/mol
Entropy at 298.15 K (vibrations below 60 cm^-1 counted as 60): 443.1 J/(mol K)
Rotational constants (GHz): 1.689, 0.513, 0.397

25
C11H12N2
C -0.112 -0.095 -0.086
C 0.161 3.369 1.143
N -0.655 4.021 0.138
C -0.926 -0.789 -1.011
H 1.795 -2.733 0.946
C 1.446 1.263 1.705
H -1.677 -0.221 -1.543
H -1.025 -3.339 -2.984
N -0.323 1.245 0.081
C -0.769 -2.137 -1.225
H -0.324 3.486 2.116
H 2.032 1.853 2.398
C 1.670 -0.075 1.550
H -1.465 3.441 -0.041
C -1.631 -2.882 -2.202
H 1.116 3.891 1.220
C 0.428 1.891 0.940
H 0.353 -3.898 -0.671
C 1.034 -2.191 0.399
H -2.176 -3.684 -1.703
C 0.231 -2.836 -0.502
H 2.440 -0.585 2.114
H -0.149 4.033 -0.740
H -2.354 -2.220 -2.673
C 0.880 -0.804 0.630

CNCSC, C3H9NS:

Vibrational wavenumbers, cm⁻¹: 49, 142, 175, 215, 233, 351, 466, 663, 744, 751, 876, 965, 972, 1005, 1141, 1154, 1190, 1310, 1317, 1357, 1453, 1467, 1478, 1490, 1494, 1502, 1531, 3008, 3036, 3055, 3083, 3115, 3118, 3128, 3145, 3546
Zero-point energy: 321.4 kJ/mol
Entropy at 298.15 K (vibrations below 60 cm^-1 counted as 60): 347.6 J/(mol K)
Rotational constants (GHz): 6.762, 2.347, 2.243

14
C3H9NS
H -1.336 -1.164 -0.829
H 1.652 -0.471 -1.183
H -0.820 0.503 1.774
C 1.071 0.106 -0.465
H 0.005 -0.362 3.071
H -1.867 -0.011 -2.075
N -0.127 0.582 -1.100
H -0.633 1.200 -0.481
S 0.893 -1.009 0.978
C 0.150 0.159 2.129
H -0.464 -1.037 -2.361
H 1.667 0.960 -0.147
H 0.808 1.012 2.293
C -1.000 -0.467 -1.603